Calculated proton affinities (gas phase, 298.15 K, ±1.9 kJ/mol):

CSCNCO

ion formed,atom,proton affinity (kJ/mol)
CSC[NH2+]CO,N,907

CSCNCOC(C)=O

ion formed,atom,proton affinity (kJ/mol)
CSC[NH2+]COC(C)=O,N,913
C[SH+]CNCOC(C)=O,S,859

CSCNCS(C)(=O)=O

ion formed,atom,proton affinity (kJ/mol)
CSC[NH2+]CS(C)(=O)=O,N,893
CSCNCS(C)(=O)=[OH+],O,871
C[SH+]CNCS(C)(=O)=O,S,850

ClCNCBr

ion formed,atom,proton affinity (kJ/mol)
ClC[NH2+]CBr,N,838